Computed tautomers (isolated molecules, 298.15 K, ±0.5 to 1 kcal/mol)

tautomer A,tautomer B,ΔH (A to B) (kcal/mol),ΔG (A to B) (kcal/mol),B at equilibrium (%)
NC(=O)c1cc(S)cc(C(=O)O)c1,N=C(O)C1=CC(C(=O)O)=CC(=S)C1,36.6,37.0,<1
NC(=O)c1cc(S)cc(C(=O)O)c1,NC(=O)C1=CC(C(=O)O)=CC(=S)C1,25.3,25.2,<1
NC(=O)c1cc(S)cc(C(=O)O)c1,N=C(O)c1cc(S)cc(C(=O)O)c1,11.9,12.2,<1
C=CC(N=C=O)C(=O)OC,C=CC(N=C=O)=C(O)OC,17.2,17.2,<1
CNc1c(C(=O)Nc2cccc(O[Si](C)(C)C)c2)cnnc1Br,CNc1c(C(O)=Nc2cccc(O[Si](C)(C)C)c2)cnnc1Br,12.4,12.9,<1
CNc1c(C(=O)Nc2cccc(O[Si](C)(C)C)c2)cnnc1Br,CN=C1C(Br)=NN=CC1C(=O)Nc1cccc(O[Si](C)(C)C)c1,26.6,25.6,<1
CNc1c(C(=O)Nc2cccc(O[Si](C)(C)C)c2)cnnc1Br,CN=c1c(C(=O)Nc2cccc(O[Si](C)(C)C)c2)c[nH]nc1Br,6.0,6.5,<1
C=NC(=O)CCc1ccccc1,C=NC(O)=CCc1ccccc1,12.9,13.2,<1